## Computed isomers (isolated molecules, 298.15 K, ±0.3 kcal/mol)

### C14H20F3N3OS2

isomer: ΔH relative to the lowest isomer listed (kcal/mol)
C[C@H]1CCCC[C@H]2C[C@H](SC(F)(F)F)CS[C@]21Nc1nnco1: 0.0
C[C@H]1CCCC[C@H]2C[C@@H](SC(F)(F)F)CS[C@@]21Nc1nnco1: 3.6
C[C@H]1CCCC[C@H]2C[C@@H](SC(F)(F)F)CS[C@]21Nc1nnco1: 3.9
C[C@H]1CCCC[C@H]2C[C@H](SC(F)(F)F)CS[C@@]21Nc1nnco1: 4.7

### C5H10N2

C=CCC/N=C/N: 0.0
CC(C)(C)C=[N+]=[N-]: 15.2

### C6H11ClN2

N#CCCC[C@H](Cl)CN: 0.0
CCC[C@](N)(C#N)CCl: 1.2
N#CC[C@H](CN)CCCl: 1.9
N#C[C@H](CCN)CCCl: 2.9
CN(C)[C@H](Cl)CCC#N: 6.7
CN(C)C[C@H](Cl)CC#N: 13.1
CN(C)[C@H](C#N)CCCl: 13.9
CN(C)CC[C@H](Cl)C#N: 17.5
C=C[C@H](N)N/C=C\CCl: 26.6
C=C[C@H](Cl)N/C=C\CN: 26.8
C=C[C@H](CCl)N/C=C\N: 27.5
C=CN1CCN(Cl)CC1: 42.1